## Bond strengths (calculated, isolated molecules, 298.15 K, ±0.02 eV)

### C=Cc1cc2cccc(C3CC3)c2[nH]1

bond: radicals formed, bond dissociation enthalpy (eV)
C-C: [CH]=C + [c]1cc2cccc(C3CC3)c2[nH]1, 5.422
C-H: C=Cc1[c]c2cccc(C3CC3)c2[nH]1 + [H], 5.195
C-C: C=Cc1cc2ccc[c]c2[nH]1 + [CH]1CC1, 4.949
C-H: C=Cc1cc2[c]ccc(C3CC3)c2[nH]1 + [H], 4.911
C-H: C=Cc1cc2cc[c]c(C3CC3)c2[nH]1 + [H], 4.910
C-H: C=Cc1cc2c[c]cc(C3CC3)c2[nH]1 + [H], 4.897
C-H: [CH]=Cc1cc2cccc(C3CC3)c2[nH]1 + [H], 4.812
C-H: C=Cc1cc2cccc(C3[CH]C3)c2[nH]1 + [H], 4.721
C-H: C=[C]c1cc2cccc(C3CC3)c2[nH]1 + [H], 4.492
C-H: C=Cc1cc2cccc([C]3CC3)c2[nH]1 + [H], 4.167
N-H: C=CC1=Cc2cccc(C3CC3)c2[N]1 + [H], 3.929

### C=Cc1cc2cccc(C=O)c2[nH]1

C-C: [CH]=C + O=Cc1cccc2c[c][nH]c12, 5.431
C-H: C=Cc1[c]c2cccc(C=O)c2[nH]1 + [H], 5.212
C-H: C=Cc1cc2cc[c]c(C=O)c2[nH]1 + [H], 4.931
C-H: C=Cc1cc2c[c]cc(C=O)c2[nH]1 + [H], 4.920
C-H: C=Cc1cc2[c]ccc(C=O)c2[nH]1 + [H], 4.900
C-H: [CH]=Cc1cc2cccc(C=O)c2[nH]1 + [H], 4.832
C-C: C=Cc1cc2ccc[c]c2[nH]1 + [CH]=O, 4.574
C-H: C=[C]c1cc2cccc(C=O)c2[nH]1 + [H], 4.491
N-H: C=CC1=Cc2cccc(C=O)c2[N]1 + [H], 4.219
C-H: C=Cc1cc2cccc([C]=O)c2[nH]1 + [H], 4.002

### C=Cc1cc2cccc(CC)c2[nH]1

C-C: [CH]=C + CCc1cccc2c[c][nH]c12, 5.422
C-H: C=Cc1[c]c2cccc(CC)c2[nH]1 + [H], 5.197
C-H: C=Cc1cc2[c]ccc(CC)c2[nH]1 + [H], 4.913
C-H: C=Cc1cc2c[c]cc(CC)c2[nH]1 + [H], 4.898
C-H: C=Cc1cc2cc[c]c(CC)c2[nH]1 + [H], 4.894
C-H: [CH]=Cc1cc2cccc(CC)c2[nH]1 + [H], 4.809
C-H: C=[C]c1cc2cccc(CC)c2[nH]1 + [H], 4.491
C-C: C=Cc1cc2ccc[c]c2[nH]1 + [CH2]C, 4.490
C-H: [CH2]Cc1cccc2cc(C=C)[nH]c12 + [H], 4.369
N-H: C=CC1=Cc2cccc(CC)c2[N]1 + [H], 3.926
C-H: C=Cc1cc2cccc([CH]C)c2[nH]1 + [H], 3.760
C-C: [CH2]c1cccc2cc(C=C)[nH]c12 + [CH3], 3.318

### C=Cc1cc2cccc(CN)c2[nH]1

C-C: [CH]=C + NCc1cccc2c[c][nH]c12, 5.411
C-H: C=Cc1[c]c2cccc(CN)c2[nH]1 + [H], 5.192
C-H: C=Cc1cc2[c]ccc(CN)c2[nH]1 + [H], 4.906
C-H: C=Cc1cc2c[c]cc(CN)c2[nH]1 + [H], 4.900
C-H: C=Cc1cc2cc[c]c(CN)c2[nH]1 + [H], 4.896
C-H: [CH]=Cc1cc2cccc(CN)c2[nH]1 + [H], 4.827
C-H: C=[C]c1cc2cccc(CN)c2[nH]1 + [H], 4.501
N-H: C=Cc1cc2cccc(C[NH])c2[nH]1 + [H], 4.367
C-C: C=Cc1cc2ccc[c]c2[nH]1 + [CH2]N, 4.330
N-H: C=CC1=Cc2cccc(CN)c2[N]1 + [H], 4.048
C-H: C=Cc1cc2cccc([CH]N)c2[nH]1 + [H], 3.632
C-N: [CH2]c1cccc2cc(C=C)[nH]c12 + [NH2], 3.272

### C=Cc1cc2cccc(Cc3ccccc3)c2[nH]1

C-C: [CH]=C + [c]1cc2cccc(Cc3ccccc3)c2[nH]1, 5.431
C-H: C=Cc1[c]c2cccc(Cc3ccccc3)c2[nH]1 + [H], 5.197
C-H: C=Cc1cc2[c]ccc(Cc3ccccc3)c2[nH]1 + [H], 4.911
C-H: C=Cc1cc2cccc(Cc3cc[c]cc3)c2[nH]1 + [H], 4.899
C-H: C=Cc1cc2c[c]cc(Cc3ccccc3)c2[nH]1 + [H], 4.898
C-H: C=Cc1cc2cc[c]c(Cc3ccccc3)c2[nH]1 + [H], 4.896
C-H: C=Cc1cc2cccc(Cc3[c]cccc3)c2[nH]1 + [H], 4.881
C-H: C=Cc1cc2cccc(Cc3c[c]ccc3)c2[nH]1 + [H], 4.880
C-H: [CH]=Cc1cc2cccc(Cc3ccccc3)c2[nH]1 + [H], 4.827
C-H: C=[C]c1cc2cccc(Cc3ccccc3)c2[nH]1 + [H], 4.505
C-C: C=Cc1cc2ccc[c]c2[nH]1 + [CH2]c1ccccc1, 4.087
N-H: C=CC1=Cc2cccc(Cc3ccccc3)c2[N]1 + [H], 3.995
C-C: [CH2]c1cccc2cc(C=C)[nH]c12 + [c]1ccccc1, 3.980
C-H: C=Cc1cc2cccc([CH]c3ccccc3)c2[nH]1 + [H], 3.631

### C=Cc1cc2cccc(N(C)C)c2[nH]1

C-C: [CH]=C + CN(C)c1cccc2c[c][nH]c12, 5.419
C-H: C=Cc1[c]c2cccc(N(C)C)c2[nH]1 + [H], 5.194
C-H: C=Cc1cc2[c]ccc(N(C)C)c2[nH]1 + [H], 4.928
C-H: C=Cc1cc2cc[c]c(N(C)C)c2[nH]1 + [H], 4.889
C-H: C=Cc1cc2c[c]cc(N(C)C)c2[nH]1 + [H], 4.884
C-H: [CH]=Cc1cc2cccc(N(C)C)c2[nH]1 + [H], 4.815
C-H: C=[C]c1cc2cccc(N(C)C)c2[nH]1 + [H], 4.499
C-N: C=Cc1cc2ccc[c]c2[nH]1 + C[N]C, 4.140
C-H: [CH2]N(C)c1cccc2cc(C=C)[nH]c12 + [H], 3.930
N-H: C=CC1=Cc2cccc(N(C)C)c2[N]1 + [H], 3.838
C-N: C=Cc1cc2cccc([N]C)c2[nH]1 + [CH3], 2.811

### C=Cc1cc2cccc(N)c2[nH]1

C-C: [CH]=C + Nc1cccc2c[c][nH]c12, 5.413
C-H: C=Cc1[c]c2cccc(N)c2[nH]1 + [H], 5.192
C-H: C=Cc1cc2[c]ccc(N)c2[nH]1 + [H], 4.939
C-H: C=Cc1cc2cc[c]c(N)c2[nH]1 + [H], 4.921
C-H: C=Cc1cc2c[c]cc(N)c2[nH]1 + [H], 4.893
C-H: [CH]=Cc1cc2cccc(N)c2[nH]1 + [H], 4.813
C-N: C=Cc1cc2ccc[c]c2[nH]1 + [NH2], 4.501
C-H: C=[C]c1cc2cccc(N)c2[nH]1 + [H], 4.496
N-H: C=CC1=Cc2cccc(N)c2[N]1 + [H], 3.743
N-H: C=Cc1cc2cccc([NH])c2[nH]1 + [H], 3.654

### C=Cc1cc2cccc(NC(C)=O)c2[nH]1

C-C: [CH]=C + CC(=O)Nc1cccc2c[c][nH]c12, 5.412
C-H: C=Cc1[c]c2cccc(NC(C)=O)c2[nH]1 + [H], 5.203
C-H: C=Cc1cc2[c]ccc(NC(C)=O)c2[nH]1 + [H], 4.933
C-N: C=Cc1cc2ccc[c]c2[nH]1 + CC([NH])=O, 4.916
C-H: C=Cc1cc2c[c]cc(NC(C)=O)c2[nH]1 + [H], 4.915
C-H: C=Cc1cc2cc[c]c(NC(C)=O)c2[nH]1 + [H], 4.911
C-H: [CH]=Cc1cc2cccc(NC(C)=O)c2[nH]1 + [H], 4.846
C-H: C=[C]c1cc2cccc(NC(C)=O)c2[nH]1 + [H], 4.518
C-H: [CH2]C(=O)Nc1cccc2cc(C=C)[nH]c12 + [H], 4.243
N-H: C=Cc1cc2cccc([N]C(C)=O)c2[nH]1 + [H], 3.969
N-H: C=CC1=Cc2cccc(NC(C)=O)c2[N]1 + [H], 3.901
C-C: C=Cc1cc2cccc(N[C]=O)c2[nH]1 + [CH3], 3.887
C-N: C=Cc1cc2cccc([NH])c2[nH]1 + C[C]=O, 3.482